Enthalpies of isomers of C12H16N8O (computed, gas phase, 298.15 K, from a machine-learned potential, ±0.013 eV):

{"isomer": "CC(=O)Nc1cnc(/C=C\\n2nc3c(n2)[C@H](NN)CC3)[nH]1", "enthalpy_above_the_lowest_of_these_ev": 0.000}
{"isomer": "CC(=O)Nc1cnc(/C=C/n2nc3c(n2)[C@H](NN)CC3)[nH]1", "enthalpy_above_the_lowest_of_these_ev": 0.080}